Effects of one substituent, computed (gas phase, 298.15 K, ±0.02 eV)

Addition of methanol to the carbonyl group with CO

substituent	molecule	product	reaction enthalpy (eV)
fluoromethyl	O=C(O)CC(=O)CF	COC(O)(CF)CC(=O)O	-0.563
oxiranyl	O=C(O)CC(=O)C1CO1	COC(O)(CC(=O)O)C1CO1	-0.590
4-fluorophenyl	O=C(O)CC(=O)c1ccc(F)cc1	COC(O)(CC(=O)O)c1ccc(F)cc1	-0.507
difluoromethyl	O=C(O)CC(=O)C(F)F	COC(O)(CC(=O)O)C(F)F	-0.681
4-nitrophenyl	O=C(O)CC(=O)c1ccc([N+](=O)[O-])cc1	COC(O)(CC(=O)O)c1ccc([N+](=O)[O-])cc1	-0.596
methoxycarbonyl	COC(=O)C(=O)CC(=O)O	COC(=O)C(O)(CC(=O)O)OC	-0.623
H	O=CCC(=O)O	COC(O)CC(=O)O	-0.687
ethyl	CCC(=O)CC(=O)O	CCC(O)(CC(=O)O)OC	-0.522

Bond dissociation enthalpy

substituent	molecule	product	bond dissociation enthalpy (eV)
fluoro	O=C1CCCCN1F	O=C1CC[CH]CN1F + [H]	4.363
trifluoromethyl	O=C1CCCCN1C(F)(F)F	O=C1CC[CH]CN1C(F)(F)F + [H]	4.325
ethynyl	C#CN1CCCCC1=O	C#CN1C[CH]CCC1=O + [H]	4.319
mercapto	O=C1CCCCN1S	O=C1CC[CH]CN1S + [H]	4.304
bromo	O=C1CCCCN1Br	O=C1CC[CH]CN1Br + [H]	4.337
ethyl	CCN1CCCCC1=O	CCN1C[CH]CCC1=O + [H]	4.311
vinyl	C=CN1CCCCC1=O	C=CN1C[CH]CCC1=O + [H]	4.309
acetyl	CC(=O)N1CCCCC1=O	CC(=O)N1C[CH]CCC1=O + [H]	4.272

substituent	molecule	product	bond dissociation enthalpy (eV)
methoxy	CCCC(C)OC	[CH2]C(CCC)OC + [H]	4.418
hydroxy	CCCC(C)O	[CH2]C(O)CCC + [H]	4.428
carboxy	CCCC(C)C(=O)O	[CH2]C(CCC)C(=O)O + [H]	4.431
phenyl	CCCC(C)c1ccccc1	[CH2]C(CCC)c1ccccc1 + [H]	4.403
trifluoromethyl	CCCC(C)C(F)(F)F	[CH2]C(CCC)C(F)(F)F + [H]	4.442
mercapto	CCCC(C)S	[CH2]C(S)CCC + [H]	4.361
hydroperoxy	CCCC(C)OO	[CH2]C(CCC)OO + [H]	4.454
cyclopropyl	CCCC(C)C1CC1	[CH2]C(CCC)C1CC1 + [H]	4.409